## Computed electron affinities of radicals (gas phase, 298.15 K, ±2 kJ/mol)

| radical | anion | electron affinity (kJ/mol) |
| --- | --- | --- |
| [CH2]C(=O)OC(C=C)C1CC1 | C=CC(OC([CH2-])=O)C1CC1 | 182 |
| [CH2]C(=O)OC(C=C)C(C)(C)C | C=CC(OC([CH2-])=O)C(C)(C)C | 184 |
| [CH2]C(=O)OC(C=C)C(=C)C | C=CC(OC([CH2-])=O)C(=C)C | 187 |
| C=C[C](OC(C)=O)C(C)=O | C=C[C-](OC(C)=O)C(C)=O | 190 |
| C=C[C](OC(C)=O)C(=O)O | C=C[C-](OC(C)=O)C(=O)O | 190 |
| C=CC(OC(=O)[CH]c1ccco1)P(C)C | C=CC(OC(=O)[CH-]c1ccco1)P(C)C | 199 |
| [CH2]C(=O)C(C=C)OC(C)=O | C=CC(OC(C)=O)C([CH2-])=O | 216 |
| [CH2]C(=O)OC(C=C)C(C)=O | C=CC(OC([CH2-])=O)C(C)=O | 216 |
| [CH2]C(=O)OC(C=C)C(=O)O | C=CC(OC([CH2-])=O)C(=O)O | 268 |
| C=CC(OC(C)=O)C([O])=O | C=CC(OC(C)=O)C(=O)[O-] | 380 |